## Calculated reaction enthalpies from bond strengths (gas phase, 298.15 K, bond dissociation enthalpies in kJ/mol, ±2 kJ/mol)

Cc1csnc1N(C)C + hydrogen chloride, Cl -> CN(C)c1nscc1CCl + hydrogen, [H][H]; broken C-H in Cc1csnc1N(C)C 378.0, Cl-H in hydrogen chloride, Cl 431.1; formed C-Cl in CN(C)c1nscc1CCl 302.1, H-H in hydrogen, [H][H] 435.4; ΔH 809.1 - 737.5 = 71.6 kJ/mol